## Calculated reaction energies (gas phase, 298.15 K, machine-learned potential, ±0.02 eV)

reaction                                               type                            reaction enthalpy (eV)
C=CNC(=O)NN + water (O) ⇌ C=CNC(=O)O + hydrazine (NN)  hydrolysis of the C(=O)-N bond  0.257